Distorted molecules: computed positions (Å) and forces (eV/Å, ±0.009); atoms in the order of the SMILES, hydrogens last

# CP(C)CC(=O)[C@@H](O)C1CC1

Energy above the relaxed shape: 0.366 eV

| atom | x (Å) | y (Å) | z (Å) | Fx (eV/Å) | Fy (eV/Å) | Fz (eV/Å) |
| --- | --- | --- | --- | --- | --- | --- |
| C1 | -1.226 | 2.572 | 2.050 | 2.166 | 0.024 | -1.290 |
| P2 | -1.076 | 0.783 | 2.468 | -0.889 | 0.162 | -0.816 |
| C3 | -2.446 | 0.178 | 1.337 | -0.443 | 0.431 | 0.981 |
| C4 | 0.392 | 0.287 | 1.462 | 0.879 | 1.330 | -0.070 |
| C5 | 0.311 | 0.581 | -0.020 | -0.300 | -1.774 | 1.610 |
| O6 | 0.441 | 1.682 | -0.464 | 0.149 | 1.336 | -0.827 |
| C7 | 0.026 | -0.611 | -0.917 | -1.529 | 0.206 | 0.025 |
| O8 | -0.312 | -0.142 | -2.182 | 0.111 | 0.568 | -0.770 |
| C9 | 1.199 | -1.524 | -0.940 | 0.773 | -0.616 | -1.404 |
| C10 | 2.418 | -1.191 | -1.755 | -1.710 | 1.083 | -1.625 |
| C11 | 1.483 | -2.351 | -2.188 | 0.062 | 2.117 | 0.072 |
| H12 | -0.372 | 3.109 | 2.519 | -0.620 | -0.236 | -0.192 |
| H13 | -1.162 | 2.785 | 0.946 | -0.086 | -0.372 | 1.046 |
| H14 | -2.131 | 2.961 | 2.413 | -1.193 | 0.444 | 0.644 |
| H15 | -2.405 | 0.579 | 0.316 | 0.039 | -0.098 | 0.284 |
| H16 | -3.396 | 0.510 | 1.829 | 0.681 | -0.278 | -0.534 |
| H17 | -2.445 | -0.909 | 1.338 | -0.065 | -0.062 | -0.150 |
| H18 | 0.563 | -0.750 | 1.671 | 0.150 | -0.602 | 0.006 |
| H19 | 1.242 | 0.882 | 1.868 | -0.467 | -0.455 | -0.169 |
| H20 | -0.891 | -1.147 | -0.545 | 0.927 | 0.314 | 0.072 |
| H21 | -0.115 | 0.813 | -2.192 | -0.040 | -0.400 | 0.067 |
| H22 | 1.384 | -2.041 | -0.050 | 0.187 | -0.565 | 1.292 |
| H23 | 3.390 | -1.401 | -1.394 | 0.604 | -0.288 | 0.370 |
| H24 | 2.341 | -0.250 | -2.381 | 0.126 | -1.294 | 0.826 |
| H25 | 1.886 | -3.322 | -2.089 | 0.102 | -0.837 | 0.199 |
| H26 | 0.833 | -2.148 | -3.043 | 0.387 | -0.139 | 0.350 |

# CC#C[C@@H]1C[C@H]1c1cccs1

Energy above the relaxed shape: 1.256 eV

| atom | x (Å) | y (Å) | z (Å) | Fx (eV/Å) | Fy (eV/Å) | Fz (eV/Å) |
| --- | --- | --- | --- | --- | --- | --- |
| C1 | 4.214 | -0.287 | 1.959 | -0.160 | -5.129 | 1.904 |
| C2 | 2.867 | -0.054 | 1.649 | -6.154 | 0.379 | -1.980 |
| C3 | 1.667 | 0.069 | 1.298 | 2.831 | 0.349 | 0.824 |
| C4 | 0.259 | 0.354 | 0.903 | 3.775 | -3.564 | -0.129 |
| C5 | -0.711 | -0.680 | 1.230 | -2.389 | -1.926 | 3.794 |
| C6 | -0.322 | -0.626 | -0.158 | -0.141 | 0.568 | -0.961 |
| C7 | -1.285 | -0.049 | -1.130 | 2.076 | -0.320 | -0.629 |
| C8 | -2.622 | 0.002 | -1.139 | -1.706 | -1.104 | 2.314 |
| C9 | -3.193 | 0.609 | -2.231 | 1.690 | 1.410 | -2.826 |
| C10 | -2.200 | 1.030 | -3.165 | -2.333 | -0.292 | 1.069 |
| S11 | -0.690 | 0.635 | -2.593 | 1.319 | -0.027 | 0.271 |
| H12 | 4.300 | -0.905 | 2.966 | 0.038 | 1.108 | -2.097 |
| H13 | 4.674 | 0.566 | 2.086 | 2.432 | 4.490 | 1.052 |
| H14 | 4.778 | -0.763 | 1.167 | -0.163 | -0.573 | -0.110 |
| H15 | 0.007 | 1.329 | 0.835 | -0.960 | 2.763 | -0.166 |
| H16 | -0.431 | -1.596 | 1.884 | -0.174 | 1.826 | -1.292 |
| H17 | -1.698 | -0.280 | 1.566 | 0.716 | -0.522 | -0.651 |
| H18 | 0.331 | -1.427 | -0.499 | -0.030 | 0.405 | -0.016 |
| H19 | -3.222 | -0.432 | -0.323 | 0.364 | 0.315 | -0.432 |
| H20 | -4.216 | 0.795 | -2.392 | -1.003 | 0.048 | -0.050 |
| H21 | -2.331 | 1.591 | -4.081 | -0.030 | -0.201 | 0.112 |

# C[S@@](=O)[C@H](CC#N)CC=O

Energy above the relaxed shape: 7.978 eV

| atom | x (Å) | y (Å) | z (Å) | Fx (eV/Å) | Fy (eV/Å) | Fz (eV/Å) |
| --- | --- | --- | --- | --- | --- | --- |
| C1 | 0.804 | 1.804 | -1.753 | 8.430 | -7.859 | -4.315 |
| S2 | 0.193 | -0.036 | -1.762 | -7.873 | 7.955 | 3.206 |
| O3 | 1.211 | -0.894 | -1.933 | 8.520 | -6.846 | -1.907 |
| C4 | -0.074 | -0.120 | 0.295 | 5.943 | 6.092 | -3.883 |
| C5 | 1.436 | -0.526 | 0.738 | -11.786 | 6.795 | 7.773 |
| C6 | 1.176 | -0.369 | 2.382 | 1.168 | -1.200 | -24.718 |
| N7 | 1.208 | -0.363 | 3.414 | 0.174 | 0.376 | 21.769 |
| C8 | -1.068 | -1.007 | 0.327 | -8.682 | -6.132 | 5.619 |
| C9 | -2.670 | -0.419 | 0.056 | 7.093 | -2.830 | 0.910 |
| O10 | -2.548 | 0.656 | -0.360 | -2.773 | 3.904 | -1.435 |
| H11 | 1.640 | 1.823 | -1.078 | 0.329 | 0.341 | 0.096 |
| H12 | 1.076 | 1.865 | -2.829 | -0.005 | 0.621 | 0.919 |
| H13 | 0.054 | 2.233 | -1.500 | -8.996 | 5.846 | 2.991 |
| H14 | -0.344 | 1.026 | 0.525 | 0.539 | -2.817 | -0.036 |
| H15 | 1.652 | -1.378 | 0.579 | 2.939 | -10.963 | -2.298 |
| H16 | 2.028 | 0.176 | 0.561 | 5.267 | 5.622 | -1.969 |
| H17 | -1.269 | -1.270 | 1.524 | 0.317 | 0.467 | -1.994 |
| H18 | -1.090 | -2.073 | 0.030 | 1.008 | 0.680 | -0.717 |
| H19 | -3.395 | -1.132 | 0.369 | -1.612 | -0.051 | -0.010 |

# C/N=C(/S)COC(C)=O

Energy above the relaxed shape: 5.130 eV

| atom | x (Å) | y (Å) | z (Å) | Fx (eV/Å) | Fy (eV/Å) | Fz (eV/Å) |
| --- | --- | --- | --- | --- | --- | --- |
| C1 | 1.254 | 2.557 | 0.738 | -13.048 | -1.350 | -4.775 |
| N2 | -0.093 | 1.919 | 1.519 | 3.569 | 0.108 | -1.656 |
| C3 | -0.457 | 0.953 | 0.820 | -1.931 | -2.762 | -1.238 |
| S4 | -1.816 | -0.232 | 1.671 | 1.986 | 2.584 | -0.263 |
| C5 | -0.216 | 0.572 | -0.745 | -7.654 | 0.400 | 4.023 |
| O6 | -0.651 | -0.741 | -1.034 | 1.262 | 1.838 | 1.346 |
| C7 | 0.221 | -1.694 | -0.500 | -6.218 | -1.492 | -6.446 |
| C8 | -0.375 | -2.917 | -1.047 | -1.768 | -1.381 | 6.813 |
| O9 | 1.245 | -1.618 | -0.033 | 5.553 | 1.893 | 3.620 |
| H10 | 1.463 | 3.172 | 1.346 | 3.463 | 8.223 | 7.933 |
| H11 | 1.931 | 2.053 | 0.365 | 6.228 | -5.890 | -2.783 |
| H12 | 0.726 | 3.080 | -0.130 | 0.892 | -0.343 | 1.042 |
| H13 | -1.465 | 0.704 | 2.637 | -0.859 | -1.188 | -0.145 |
| H14 | 0.688 | 0.752 | -0.981 | 6.448 | 1.019 | -1.831 |
| H15 | -0.925 | 1.327 | -1.171 | 0.617 | -0.963 | -0.271 |
| H16 | -0.857 | -3.133 | -1.876 | -2.046 | 0.690 | -4.441 |
| H17 | 0.198 | -3.740 | -0.866 | 2.300 | -2.002 | 0.458 |
| H18 | -1.213 | -3.172 | -0.239 | 1.206 | 0.615 | -1.384 |

# C=C[C@@H](N/C=C\[C@@H]1CO1)c1ccc(Cl)cc1

Energy above the relaxed shape: 9.822 eV

| atom | x (Å) | y (Å) | z (Å) | Fx (eV/Å) | Fy (eV/Å) | Fz (eV/Å) |
| --- | --- | --- | --- | --- | --- | --- |
| C1 | -1.860 | -2.679 | 0.193 | -5.006 | 1.584 | 2.331 |
| C2 | -2.318 | -1.286 | 0.077 | 2.621 | -9.963 | 2.102 |
| C3 | -1.541 | -0.244 | -0.341 | 3.287 | -1.670 | -6.787 |
| N4 | -1.270 | 0.755 | 0.441 | 0.090 | 1.571 | 8.983 |
| C5 | -1.086 | 2.018 | 0.124 | 4.007 | 2.266 | 5.964 |
| C6 | -0.308 | 2.974 | 0.792 | -1.375 | -2.529 | 1.158 |
| C7 | 0.199 | 2.757 | 2.234 | 1.112 | -0.814 | -5.023 |
| C8 | 1.491 | 2.015 | 2.438 | 7.149 | 6.682 | 2.472 |
| O9 | 0.397 | 1.417 | 2.597 | -5.574 | -4.897 | 1.024 |
| C10 | -0.246 | -0.756 | -1.110 | 0.775 | 3.277 | 10.460 |
| C11 | -0.211 | -1.192 | -2.291 | 4.732 | -0.937 | -0.914 |
| C12 | 1.070 | -1.533 | -2.722 | -2.052 | -2.520 | -5.672 |
| C13 | 2.180 | -1.708 | -2.169 | 7.814 | 2.518 | 9.682 |
| Cl14 | 3.946 | -2.209 | -2.645 | -2.755 | 0.316 | -0.275 |
| C15 | 2.326 | -1.110 | -0.663 | -12.434 | 0.849 | -5.711 |
| C16 | 0.997 | -0.624 | -0.072 | 2.467 | -2.745 | -6.081 |
| H17 | -0.946 | -3.144 | -0.046 | 1.091 | 0.219 | -0.548 |
| H18 | -2.632 | -3.593 | 0.811 | 2.110 | 3.220 | -2.179 |
| H19 | -3.232 | -1.141 | 0.444 | -3.578 | 0.803 | 1.376 |
| H20 | -2.094 | 0.104 | -1.135 | -1.514 | 1.463 | -2.388 |
| H21 | -1.088 | 0.518 | 1.443 | -0.144 | 0.245 | -1.422 |
| H22 | -1.208 | 2.052 | -0.807 | -1.412 | 1.777 | -7.697 |
| H23 | -0.166 | 3.935 | 0.371 | 0.003 | 0.636 | -0.394 |
| H24 | -0.208 | 3.382 | 2.921 | -0.725 | 1.470 | 2.419 |
| H25 | 2.032 | 2.451 | 3.457 | -1.093 | -1.446 | -2.116 |
| H26 | 2.306 | 1.883 | 1.695 | -1.269 | -0.538 | -0.116 |
| H27 | -0.907 | -1.145 | -2.963 | -4.243 | -0.055 | -3.344 |
| H28 | 1.253 | -2.074 | -3.624 | -1.170 | 0.138 | -1.851 |
| H29 | 3.063 | -1.217 | -0.112 | 7.124 | -0.812 | 4.701 |
| H30 | 0.893 | -0.200 | 0.916 | -0.041 | -0.107 | -0.155 |

# O=C(O)CCC(=O)SCC1CC1

Energy above the relaxed shape: 1.235 eV

| atom | x (Å) | y (Å) | z (Å) | Fx (eV/Å) | Fy (eV/Å) | Fz (eV/Å) |
| --- | --- | --- | --- | --- | --- | --- |
| O1 | 1.155 | 0.604 | 2.403 | -0.045 | -1.810 | 0.545 |
| C2 | 1.613 | -0.536 | 2.600 | -2.678 | 4.066 | -1.833 |
| O3 | 2.851 | -0.652 | 2.853 | 3.409 | -1.372 | 1.061 |
| C4 | 0.853 | -1.773 | 2.416 | -2.819 | 0.763 | 2.881 |
| C5 | -0.571 | -1.482 | 1.865 | 0.980 | -3.565 | -0.327 |
| C6 | -0.512 | -1.074 | 0.410 | -1.997 | 0.616 | 2.840 |
| O7 | 0.496 | -1.100 | -0.176 | 3.107 | -0.364 | -2.383 |
| S8 | -2.024 | -0.462 | -0.167 | -0.861 | -0.010 | -0.853 |
| C9 | -1.558 | -0.077 | -1.870 | 1.762 | 1.155 | 0.531 |
| C10 | -1.230 | 1.375 | -2.042 | -1.216 | 2.406 | 0.146 |
| C11 | -0.218 | 1.870 | -3.085 | -0.643 | -2.489 | 3.020 |
| C12 | 0.098 | 1.962 | -1.633 | 0.612 | -3.761 | -0.218 |
| H13 | 3.238 | 0.229 | 2.897 | -0.124 | 0.112 | -0.036 |
| H14 | 1.370 | -2.426 | 1.821 | 1.289 | -1.639 | -1.451 |
| H15 | 0.729 | -2.241 | 3.451 | 0.242 | 0.431 | -1.316 |
| H16 | -1.112 | -0.843 | 2.493 | -0.763 | 1.087 | 0.656 |
| H17 | -1.079 | -2.512 | 1.889 | 0.339 | 1.435 | -0.066 |
| H18 | -0.686 | -0.626 | -2.174 | 0.593 | -0.600 | 0.455 |
| H19 | -2.269 | -0.366 | -2.565 | -1.970 | -0.574 | -0.914 |
| H20 | -2.118 | 2.056 | -1.857 | 1.177 | -0.817 | -0.324 |
| H21 | 0.208 | 1.100 | -3.614 | 1.163 | -1.602 | -1.100 |
| H22 | -0.364 | 2.692 | -3.625 | -0.888 | 3.251 | -1.824 |
| H23 | 0.156 | 2.867 | -1.186 | -0.178 | 2.672 | 1.176 |
| H24 | 0.801 | 1.229 | -1.175 | -0.492 | 0.610 | -0.667 |

# Cc1ccc(COC(=O)OC[SiH3])cc1

Energy above the relaxed shape: 0.867 eV

| atom | x (Å) | y (Å) | z (Å) | Fx (eV/Å) | Fy (eV/Å) | Fz (eV/Å) |
| --- | --- | --- | --- | --- | --- | --- |
| C1 | -4.006 | 1.905 | -1.532 | -0.032 | 0.020 | 0.017 |
| C2 | -2.737 | 1.765 | -0.740 | -0.020 | -0.002 | 0.010 |
| C3 | -1.494 | 1.962 | -1.340 | 0.036 | 0.007 | 0.013 |
| C4 | -0.317 | 1.807 | -0.618 | 0.056 | 0.008 | -0.089 |
| C5 | -0.359 | 1.454 | 0.729 | 0.107 | -0.178 | 0.111 |
| C6 | 0.901 | 1.271 | 1.518 | 0.528 | -0.693 | -0.892 |
| O7 | 1.350 | -0.181 | 1.487 | -6.589 | 5.227 | 9.488 |
| C8 | 1.954 | -0.592 | 0.573 | 4.521 | -2.796 | -6.897 |
| O9 | 2.343 | 0.042 | -0.373 | 0.724 | 0.249 | -1.434 |
| O10 | 2.149 | -1.899 | 0.765 | 0.575 | -1.179 | -0.552 |
| C11 | 2.906 | -2.544 | -0.277 | -0.006 | -0.016 | 0.114 |
| Si12 | 3.010 | -4.373 | 0.153 | -0.028 | 0.098 | -0.027 |
| C13 | -1.598 | 1.263 | 1.336 | -0.040 | -0.001 | 0.039 |
| C14 | -2.772 | 1.416 | 0.610 | 0.025 | 0.010 | 0.024 |
| H15 | -4.827 | 2.242 | -0.900 | 0.019 | -0.009 | -0.013 |
| H16 | -3.886 | 2.618 | -2.345 | 0.008 | -0.005 | 0.004 |
| H17 | -4.296 | 0.949 | -1.968 | 0.007 | -0.008 | -0.002 |
| H18 | -1.448 | 2.241 | -2.385 | 0.010 | -0.001 | 0.009 |
| H19 | 0.641 | 1.947 | -1.100 | -0.003 | -0.021 | 0.011 |
| H20 | 0.762 | 1.570 | 2.553 | 0.136 | -0.628 | 0.087 |
| H21 | 1.729 | 1.822 | 1.080 | -0.045 | 0.018 | 0.016 |
| H22 | 2.418 | -2.382 | -1.237 | -0.003 | -0.003 | -0.033 |
| H23 | 3.896 | -2.089 | -0.342 | -0.011 | -0.018 | -0.014 |
| H24 | 1.660 | -4.964 | 0.168 | 0.005 | -0.013 | 0.006 |
| H25 | 3.646 | -4.545 | 1.470 | 0.013 | -0.019 | 0.015 |
| H26 | 3.828 | -5.027 | -0.886 | 0.011 | -0.032 | -0.007 |
| H27 | -1.644 | 0.996 | 2.384 | -0.006 | -0.009 | -0.005 |
| H28 | -3.727 | 1.271 | 1.098 | 0.001 | -0.005 | 0.001 |

# COC[C@@H](C=O)/C=C\C(=O)O

Energy above the relaxed shape: 0.341 eV

| atom | x (Å) | y (Å) | z (Å) | Fx (eV/Å) | Fy (eV/Å) | Fz (eV/Å) |
| --- | --- | --- | --- | --- | --- | --- |
| C1 | -0.643 | -1.452 | 2.633 | -0.018 | -0.004 | 0.021 |
| O2 | -0.990 | -0.837 | 1.414 | 0.002 | 0.008 | -0.038 |
| C3 | -0.010 | -1.057 | 0.425 | 0.036 | -0.101 | 0.045 |
| C4 | -0.461 | -0.339 | -0.839 | 0.859 | -1.031 | -0.291 |
| C5 | -1.779 | -0.926 | -1.289 | -0.065 | 0.211 | 0.002 |
| O6 | -2.734 | -0.283 | -1.644 | -0.018 | 0.001 | -0.010 |
| C7 | -0.458 | 1.105 | -0.674 | -5.926 | 0.849 | 1.329 |
| C8 | 0.446 | 2.024 | -0.765 | 2.591 | 1.106 | -0.418 |
| C9 | 1.827 | 1.656 | -1.118 | 0.282 | 0.265 | -0.013 |
| O10 | 2.276 | 0.537 | -1.216 | -0.031 | 0.026 | -0.010 |
| O11 | 2.585 | 2.751 | -1.329 | 0.093 | -0.025 | -0.023 |
| H12 | -1.440 | -1.242 | 3.340 | 0.015 | -0.003 | -0.013 |
| H13 | -0.541 | -2.535 | 2.513 | 0.000 | 0.001 | -0.002 |
| H14 | 0.299 | -1.052 | 3.019 | 0.009 | 0.003 | 0.004 |
| H15 | 0.092 | -2.132 | 0.223 | -0.005 | -0.007 | 0.017 |
| H16 | 0.965 | -0.676 | 0.741 | -0.002 | -0.005 | -0.008 |
| H17 | 0.279 | -0.578 | -1.607 | 0.028 | -0.341 | -0.048 |
| H18 | -1.809 | -2.031 | -1.288 | 0.044 | 0.038 | 0.023 |
| H19 | -1.538 | 1.520 | -0.400 | 2.272 | -0.921 | -0.589 |
| H20 | 0.263 | 3.077 | -0.613 | -0.169 | -0.093 | 0.023 |
| H21 | 3.467 | 2.428 | -1.551 | 0.004 | 0.024 | -0.004 |